Isomers (calculated, isolated molecules, 298.15 K)

**C6H11NO2S2 (±0.02 eV)**

isomer	ΔH relative to the lowest isomer listed (eV)
NS(=O)(=O)[C@@H]1SC[C@H]2CC[C@H]21	0.925
CS[C@@H]1CSCN[C@@H]1C(=O)O	0.000

**C12H22S2 (±0.01 eV)**

isomer	ΔH relative to the lowest isomer listed (eV)
CC[C@@H]1SCCC[C@@H]2SCCCC[C@@H]12	0.059
CC[C@@H]1SCCC[C@H]2SCCCC[C@H]12	0.057
CC[C@@H]1SCCC[C@@H]2SCCCC[C@H]12	0.052
CC[C@@H]1SCCC[C@H]2SCCCC[C@@H]12	0.000

**C7H17NOSi (±0.009 eV)**

isomer	ΔH relative to the lowest isomer listed (eV)
COC/C=N\C[Si](C)(C)C	0.095
COC/C=N/C[Si](C)(C)C	0.000

**C9H20NP (±0.009 eV)**

isomer	ΔH relative to the lowest isomer listed (eV)
C/N=C(/CC(C)(C)C)P(C)C	0.033
C/N=C(\CC(C)(C)C)P(C)C	0.000

**C13H16 (±0.01 eV)**

isomer	ΔH relative to the lowest isomer listed (eV)
C=C[C@@H](C#CC)C[C@@H](C#CC)C=C	0.027
C=C[C@@H](C#CC)C[C@H](C#CC)C=C	0.000

**C12H13FO4 (±0.03 eV)**

isomer	ΔH relative to the lowest isomer listed (eV)
COC(=O)[C@@H](O)CC(=O)Cc1ccc(F)cc1	1.042
CC(=O)O[C@@H](O)CC(=O)Cc1ccc(F)cc1	0.573
CC(=O)OC[C@@H](OC(C)=O)c1ccc(F)cc1	0.425
CC(=O)O[C@@H](CC(=O)O)Cc1ccc(F)cc1	0.000

**C10H15N (±0.009 eV)**

isomer	ΔH relative to the lowest isomer listed (eV)
C#CC/C=C(/C1CC1)N(C)C	0.105
C#CC/C=C(\C1CC1)N(C)C	0.000

**C13H16N2O (±0.011 eV)**

isomer	ΔH relative to the lowest isomer listed (eV)
CO/C(Cc1ccc(C)cc1)=N\CCC#N	0.141
CO/C(Cc1ccc(C)cc1)=N/CCC#N	0.000